# Bond dissociation enthalpies (calculated, isolated molecules, 298.15 K, machine-learned potential, ±2 kJ/mol)

## O=C(C=COC(F)(F)F)CC1CO1

| bond | radicals formed | bond dissociation enthalpy (kJ/mol) |
| --- | --- | --- |
| C-C | O=[C]CC1CO1 + [CH]=COC(F)(F)F | 420 |
| C-O | [CH]=CC(=O)CC1CO1 + [O]C(F)(F)F | 461 |
| C-O | [O]C=CC(=O)CC1CO1 + F[C](F)F | 334 |
| C-F | O=C(C=CO[C](F)F)CC1CO1 + fluorine atom ([F]) | 537 |
| C-C | O=[C]C=COC(F)(F)F + [CH2]C1CO1 | 341 |
| C-C | [CH2]C(=O)C=COC(F)(F)F + [CH]1CO1 | 376 |
| C-H | O=C([C]=COC(F)(F)F)CC1CO1 + hydrogen atom ([H]) | 481 |
| C-H | O=C(C=[C]OC(F)(F)F)CC1CO1 + hydrogen atom ([H]) | 475 |
| C-H | O=C([CH]C1CO1)C=COC(F)(F)F + hydrogen atom ([H]) | 379 |
| C-H | O=C(C=COC(F)(F)F)C[C]1CO1 + hydrogen atom ([H]) | 431 |
| C-H | O=C(C=COC(F)(F)F)CC1[CH]O1 + hydrogen atom ([H]) | 438 |

## C=COC(C=CCOC)OC

| bond | radicals formed | bond dissociation enthalpy (kJ/mol) |
| --- | --- | --- |
| C-O | vinyl radical ([CH]=C) + COCC=CC([O])OC | 417 |
| C-O | C=C[O] + CO[CH]C=CCOC | 221 |
| C-C | C=CO[CH]OC + [CH]=CCOC | 421 |
| C-C | [CH]=CC(OC)OC=C + [CH2]OC | 410 |
| C-O | [CH2]C=CC(OC)OC=C + methoxy radical (C[O]) | 294 |
| C-O | C=COC(C=CC[O])OC + methyl radical ([CH3]) | 349 |
| C-O | C=CO[CH]C=CCOC + methoxy radical (C[O]) | 314 |
| C-O | C=COC([O])C=CCOC + methyl radical ([CH3]) | 351 |
| C-H | [CH]=COC(C=CCOC)OC + hydrogen atom ([H]) | 478 |
| C-H | C=[C]OC(C=CCOC)OC + hydrogen atom ([H]) | 457 |
| C-H | C=CO[C](C=CCOC)OC + hydrogen atom ([H]) | 359 |
| C-H | C=COC([C]=CCOC)OC + hydrogen atom ([H]) | 468 |
| C-H | C=COC(C=[C]COC)OC + hydrogen atom ([H]) | 462 |
| C-H | C=COC(C=C[CH]OC)OC + hydrogen atom ([H]) | 335 |
| C-H | [CH2]OCC=CC(OC)OC=C + hydrogen atom ([H]) | 402 |
| C-H | [CH2]OC(C=CCOC)OC=C + hydrogen atom ([H]) | 410 |

## CC(=O)OC(C)N(C)C

| bond | radicals formed | bond dissociation enthalpy (kJ/mol) |
| --- | --- | --- |
| C-C | methyl radical ([CH3]) + CC(O[C]=O)N(C)C | 384 |
| C-O | acetyl radical (C[C]=O) + CC([O])N(C)C | 420 |
| C-O | CC([O])=O + C[CH]N(C)C | 364 |
| C-C | CC(=O)O[CH]N(C)C + methyl radical ([CH3]) | 366 |
| C-N | C[CH]OC(C)=O + C[N]C | 345 |
| C-N | C[N]C(C)OC(C)=O + methyl radical ([CH3]) | 336 |
| C-H | [CH2]C(=O)OC(C)N(C)C + hydrogen atom ([H]) | 412 |
| C-H | C[C](OC(C)=O)N(C)C + hydrogen atom ([H]) | 407 |
| C-H | [CH2]C(OC(C)=O)N(C)C + hydrogen atom ([H]) | 430 |
| C-H | [CH2]N(C)C(C)OC(C)=O + hydrogen atom ([H]) | 392 |

## CC(=O)CC1NC(=O)NC1=O

| bond | radicals formed | bond dissociation enthalpy (kJ/mol) |
| --- | --- | --- |
| C-C | methyl radical ([CH3]) + O=[C]CC1NC(=O)NC1=O | 364 |
| C-C | acetyl radical (C[C]=O) + [CH2]C1NC(=O)NC1=O | 364 |
| C-C | [CH2]C(C)=O + O=C1[CH]NC(=O)N1 | 305 |
| C-H | [CH2]C(=O)CC1NC(=O)NC1=O + hydrogen atom ([H]) | 403 |
| C-H | CC(=O)[CH]C1NC(=O)NC1=O + hydrogen atom ([H]) | 399 |
| C-H | CC(=O)C[C]1NC(=O)NC1=O + hydrogen atom ([H]) | 349 |
| N-H | CC(=O)CC1[N]C(=O)NC1=O + hydrogen atom ([H]) | 451 |
| N-H | CC(=O)CC1NC(=O)[N]C1=O + hydrogen atom ([H]) | 502 |

## COCNS(=O)(=O)CO

| bond | radicals formed | bond dissociation enthalpy (kJ/mol) |
| --- | --- | --- |
| C-O | methyl radical ([CH3]) + [O]CNS(=O)(=O)CO | 358 |
| C-O | methoxy radical (C[O]) + [CH2]NS(=O)(=O)CO | 357 |
| C-N | [CH2]OC + [NH]S(=O)(=O)CO | 383 |
| N-S | COC[NH] + O=[S](=O)CO | 318 |
| C-S | COCN[S](=O)=O + [CH2]O | 302 |
| C-O | [CH2]S(=O)(=O)NCOC + hydroxyl radical ([OH]) | 405 |
| C-H | [CH2]OCNS(=O)(=O)CO + hydrogen atom ([H]) | 409 |
| C-H | CO[CH]NS(=O)(=O)CO + hydrogen atom ([H]) | 406 |
| N-H | COC[N]S(=O)(=O)CO + hydrogen atom ([H]) | 447 |
| C-H | COCNS(=O)(=O)[CH]O + hydrogen atom ([H]) | 389 |
| O-H | COCNS(=O)(=O)C[O] + hydrogen atom ([H]) | 453 |

## CS(=O)(=O)C1CC(=O)N(CO)C1

| bond | radicals formed | bond dissociation enthalpy (kJ/mol) |
| --- | --- | --- |
| C-S | methyl radical ([CH3]) + O=C1CC([S](=O)=O)CN1CO | 303 |
| C-S | C[S](=O)=O + O=C1C[CH]CN1CO | 288 |
| C-N | CS(=O)(=O)C1C[N]C(=O)C1 + [CH2]O | 401 |
| C-O | [CH2]N1CC(S(C)(=O)=O)CC1=O + hydroxyl radical ([OH]) | 378 |
| C-H | [CH2]S(=O)(=O)C1CC(=O)N(CO)C1 + hydrogen atom ([H]) | 436 |
| C-H | CS(=O)(=O)[C]1CC(=O)N(CO)C1 + hydrogen atom ([H]) | 409 |
| C-H | CS(=O)(=O)C1[CH]C(=O)N(CO)C1 + hydrogen atom ([H]) | 400 |
| C-H | CS(=O)(=O)C1CC(=O)N([CH]O)C1 + hydrogen atom ([H]) | 399 |
| O-H | CS(=O)(=O)C1CC(=O)N(C[O])C1 + hydrogen atom ([H]) | 443 |
| C-H | CS(=O)(=O)C1[CH]N(CO)C(=O)C1 + hydrogen atom ([H]) | 380 |